Computed bond strengths of CC(=N)OCN(C)C (isolated molecules, 298.15 K, machine-learned potential, ±0.5 kcal/mol)

bond: radicals formed, bond dissociation enthalpy (kcal/mol)
C-C: methyl radical ([CH3]) + CN(C)CO[C]=N, 93.4
C-O: C[C]=N + CN(C)C[O], 97.5
C-O: CC(=N)[O] + [CH2]N(C)C, 75.9
C-N: [CH2]OC(C)=N + C[N]C, 83.1
C-N: C[N]COC(C)=N + methyl radical ([CH3]), 81.5
C-H: [CH2]C(=N)OCN(C)C + hydrogen atom ([H]), 96.2
N-H: CC(=[N])OCN(C)C + hydrogen atom ([H]), 97.8
C-H: CC(=N)O[CH]N(C)C + hydrogen atom ([H]), 96.1
C-H: [CH2]N(C)COC(C)=N + hydrogen atom ([H]), 93.6